Relaxed molecules: calculated positions (Å); atoms in the order of the SMILES, hydrogens last

# CC#CC(CO)(OC)OC

C1: at (-0.411, -0.966, -3.332)
C2: at (-0.229, -0.654, -1.918)
C3: at (-0.063, -0.395, -0.752)
C4: at (0.082, -0.089, 0.689)
C5: at (-1.035, -0.779, 1.474)
O6: at (-0.983, -0.452, 2.839)
O7: at (0.133, 1.301, 0.905)
C8: at (-1.062, 1.999, 0.607)
O9: at (1.261, -0.616, 1.220)
C10: at (2.456, -0.078, 0.668)
H11: at (-1.313, -1.556, -3.482)
H12: at (-0.497, -0.053, -3.918)
H13: at (0.435, -1.535, -3.710)
H14: at (-2.006, -0.466, 1.095)
H15: at (-0.927, -1.852, 1.301)
H16: at (-0.061, -0.526, 3.103)
H17: at (-1.426, 1.750, -0.391)
H18: at (-0.814, 3.055, 0.643)
H19: at (-1.834, 1.787, 1.348)
H20: at (3.269, -0.653, 1.100)
H21: at (2.462, -0.194, -0.417)
H22: at (2.564, 0.973, 0.923)

Bonds of each atom but hydrogen, with their lengths:
C1: C2 1.459, H11 1.088, H12 1.088, H13 1.087
C2: C1 1.459, C3 1.206
C3: C2 1.206, C4 1.480
C4: C3 1.480, C5 1.530, O7 1.408, O9 1.396
C5: C4 1.530, O6 1.405, H14 1.088, H15 1.092
O6: C5 1.405, H16 0.962
O7: C4 1.408, C8 1.416
C8: O7 1.416, H17 1.091, H18 1.085, H19 1.091
O9: C4 1.396, C10 1.422
C10: O9 1.422, H20 1.085, H21 1.091, H22 1.087

Angles: C1–C2–C3 179°, C2–C3–C4 178°, C3–C4–C5 110°, C3–C4–O7 111°, C3–C4–O9 112°, C5–C4–O7 113°, C5–C4–O9 105°, O7–C4–O9 106°, C4–C5–O6 112°, C4–O7–C8 115°, C4–O9–C10 115°

# CCC=C=Cc1cccs1

C1: at (-2.866, -0.057, -1.814)
C2: at (-2.145, -1.325, -1.366)
C3: at (-0.662, -1.221, -1.605)
C4: at (0.234, -1.191, -0.655)
C5: at (1.114, -1.119, 0.319)
C6: at (1.516, 0.119, 0.975)
C7: at (2.424, 0.257, 1.993)
C8: at (2.580, 1.604, 2.419)
C9: at (1.788, 2.463, 1.715)
S10: at (0.851, 1.647, 0.534)
H11: at (-2.508, 0.803, -1.251)
H12: at (-3.941, -0.144, -1.662)
H13: at (-2.690, 0.137, -2.872)
H14: at (-2.535, -2.183, -1.916)
H15: at (-2.325, -1.509, -0.308)
H16: at (-0.332, -1.125, -2.636)
H17: at (1.587, -2.025, 0.682)
H18: at (2.957, -0.582, 2.416)
H19: at (3.247, 1.917, 3.207)
H20: at (1.706, 3.532, 1.824)

Bonds of each atom but hydrogen, with their lengths:
C1: C2 1.526, H11 1.088, H12 1.089, H13 1.090
C2: C1 1.526, C3 1.506, H14 1.091, H15 1.089
C3: C2 1.506, C4 1.306, H16 1.087
C4: C3 1.306, C5 1.315
C5: C4 1.315, C6 1.458, H17 1.085
C6: C5 1.458, C7 1.371, S10 1.724
C7: C6 1.371, C8 1.421, H18 1.080
C8: C7 1.421, C9 1.364, H19 1.079
C9: C8 1.364, S10 1.714, H20 1.078
S10: C6 1.724, C9 1.714

Angles: C1–C2–C3 111°, C2–C3–C4 124°, C3–C4–C5 178°, C4–C5–C6 124°, C5–C6–C7 127°, C5–C6–S10 122°, C7–C6–S10 111°, C6–C7–C8 113°, C7–C8–C9 112°, C8–C9–S10 112°, C6–S10–C9 92°

# FC(F)(F)CC(=S)OCS

F1: at (-1.502, -3.049, -0.876)
C2: at (-1.253, -1.924, -0.198)
F3: at (-2.218, -1.053, -0.501)
F4: at (-1.364, -2.206, 1.101)
C5: at (0.124, -1.407, -0.549)
C6: at (0.488, -0.151, 0.201)
S7: at (1.473, -0.129, 1.495)
O8: at (-0.117, 0.893, -0.357)
C9: at (0.087, 2.190, 0.219)
S10: at (1.603, 2.987, -0.312)
H11: at (0.129, -1.209, -1.619)
H12: at (0.834, -2.192, -0.312)
H13: at (-0.737, 2.787, -0.154)
H14: at (0.056, 2.110, 1.302)
H15: at (2.395, 2.350, 0.558)

Bonds of each atom but hydrogen, with their lengths:
F1: C2 1.337
C2: F1 1.337, F3 1.335, F4 1.334, C5 1.512
F3: C2 1.335
F4: C2 1.334
C5: C2 1.512, C6 1.507, H11 1.088, H12 1.085
C6: C5 1.507, S7 1.626, O8 1.329
S7: C6 1.626
O8: C6 1.329, C9 1.434
C9: O8 1.434, S10 1.793, H13 1.084, H14 1.086
S10: C9 1.793, H15 1.338

Angles: F1–C2–F3 107°, F1–C2–F4 107°, F1–C2–C5 110°, F3–C2–F4 107°, F3–C2–C5 112°, F4–C2–C5 112°, C2–C5–C6 113°, C5–C6–S7 124°, C5–C6–O8 110°, S7–C6–O8 127°, C6–O8–C9 118°, O8–C9–S10 114°

# COc1ccc(CC(=O)C(N)=O)cc1

C1: at (-3.394, 2.149, 1.479)
O2: at (-2.357, 2.562, 0.611)
C3: at (-1.267, 1.756, 0.530)
C4: at (-0.265, 2.178, -0.347)
C5: at (0.884, 1.424, -0.500)
C6: at (1.066, 0.240, 0.220)
C7: at (2.316, -0.588, 0.015)
C8: at (2.117, -1.453, -1.201)
O9: at (2.514, -1.173, -2.310)
C10: at (1.314, -2.750, -0.984)
N11: at (1.007, -3.367, -2.137)
O12: at (1.024, -3.138, 0.132)
C13: at (0.061, -0.175, 1.083)
C14: at (-1.104, 0.575, 1.248)
H15: at (-4.169, 2.905, 1.401)
H16: at (-3.046, 2.091, 2.512)
H17: at (-3.798, 1.181, 1.178)
H18: at (-0.410, 3.098, -0.896)
H19: at (1.653, 1.757, -1.185)
H20: at (3.177, 0.051, -0.171)
H21: at (2.495, -1.220, 0.882)
H22: at (1.343, -2.979, -2.999)
H23: at (0.522, -4.244, -2.115)
H24: at (0.178, -1.102, 1.626)
H25: at (-1.863, 0.227, 1.930)

Bonds of each atom but hydrogen, with their lengths:
C1: O2 1.414, H15 1.085, H16 1.092, H17 1.091
O2: C1 1.414, C3 1.358
C3: O2 1.358, C4 1.397, C14 1.392
C4: C3 1.397, C5 1.383, H18 1.081
C5: C4 1.383, C6 1.398, H19 1.082
C6: C5 1.398, C7 1.513, C13 1.388
C7: C6 1.513, C8 1.505, H20 1.088, H21 1.088
C8: C7 1.505, O9 1.211, C10 1.541
O9: C8 1.211
C10: C8 1.541, N11 1.343, O12 1.217
N11: C10 1.343, H22 1.003, H23 1.002
O12: C10 1.217
C13: C6 1.388, C14 1.395, H24 1.081
C14: C3 1.392, C13 1.395, H25 1.078

Angles: C1–O2–C3 117°, O2–C3–C4 116°, O2–C3–C14 125°, C4–C3–C14 120°, C3–C4–C5 120°, C4–C5–C6 121°, C5–C6–C7 120°, C5–C6–C13 119°, C7–C6–C13 121°, C6–C7–C8 108°, C7–C8–O9 124°, C7–C8–C10 116°, O9–C8–C10 120°, C8–C10–N11 113°, C8–C10–O12 121°, N11–C10–O12 126°, C6–C13–C14 121°, C3–C14–C13 120°

# ClC1COOC1

Cl1: at (1.258, -1.841, 0.470)
C2: at (0.144, -0.675, -0.286)
C3: at (0.836, 0.665, -0.554)
O4: at (-0.142, 1.632, -0.215)
O5: at (-0.663, 1.082, 1.030)
C6: at (-0.998, -0.238, 0.634)
H7: at (-0.224, -1.149, -1.189)
H8: at (1.719, 0.768, 0.078)
H9: at (1.084, 0.826, -1.600)
H10: at (-1.944, -0.237, 0.091)
H11: at (-1.069, -0.835, 1.539)

Bonds of each atom but hydrogen, with their lengths:
Cl1: C2 1.781
C2: Cl1 1.781, C3 1.532, C6 1.530, H7 1.084
C3: C2 1.532, O4 1.417, H8 1.091, H9 1.087
O4: C3 1.417, O5 1.457
O5: O4 1.457, C6 1.418
C6: C2 1.530, O5 1.418, H10 1.091, H11 1.086

Angles: Cl1–C2–C3 111°, Cl1–C2–C6 113°, C3–C2–C6 101°, C2–C3–O4 104°, C3–O4–O5 101°, O4–O5–C6 101°, C2–C6–O5 105°

# C=C[C@@H](CO)S/C=C/OC

C1: at (-0.697, 1.586, 1.484)
C2: at (-0.683, 0.254, 1.513)
C3: at (0.542, -0.574, 1.320)
C4: at (0.850, -1.396, 2.568)
O5: at (1.147, -0.566, 3.673)
S6: at (0.324, -1.754, -0.059)
C7: at (0.229, -0.650, -1.418)
C8: at (-0.946, -0.467, -2.037)
O9: at (-1.185, 0.275, -3.133)
C10: at (-0.067, 0.958, -3.676)
H11: at (-1.611, 2.144, 1.639)
H12: at (0.207, 2.150, 1.296)
H13: at (-1.601, -0.298, 1.691)
H14: at (1.400, 0.062, 1.098)
H15: at (1.730, -2.013, 2.398)
H16: at (0.005, -2.057, 2.785)
H17: at (0.435, 0.074, 3.758)
H18: at (1.144, -0.180, -1.750)
H19: at (-1.845, -0.950, -1.683)
H20: at (-0.429, 1.484, -4.552)
H21: at (0.335, 1.670, -2.954)
H22: at (0.713, 0.251, -3.962)

Bonds of each atom but hydrogen, with their lengths:
C1: C2 1.332, H11 1.082, H12 1.082
C2: C1 1.332, C3 1.491, H13 1.086
C3: C2 1.491, C4 1.526, S6 1.828, H14 1.091
C4: C3 1.526, O5 1.414, H15 1.088, H16 1.095
O5: C4 1.414, H17 0.961
S6: C3 1.828, C7 1.753
C7: S6 1.753, C8 1.341, H18 1.081
C8: C7 1.341, O9 1.345, H19 1.080
O9: C8 1.345, C10 1.418
C10: O9 1.418, H20 1.084, H21 1.091, H22 1.091

Angles: C1–C2–C3 124°, C2–C3–C4 111°, C2–C3–S6 111°, C4–C3–S6 107°, C3–C4–O5 111°, C3–S6–C7 101°, S6–C7–C8 119°, C7–C8–O9 127°, C8–O9–C10 116°

C3 [C@@H]: H14, C4, S6 clockwise seen from C2
C7=C8 E: S6 and O9 on opposite sides

# O=[N+]([O-])c1ccc(C/C(O)=C\CCO)cc1

O1: at (-5.300, -0.692, -1.188)
N2: at (-4.356, -0.117, -1.711)
O3: at (-4.454, 0.712, -2.604)
C4: at (-3.009, -0.445, -1.230)
C5: at (-2.868, -1.402, -0.236)
C6: at (-1.592, -1.706, 0.213)
C7: at (-0.473, -1.062, -0.321)
C8: at (0.911, -1.379, 0.192)
C9: at (1.224, -0.644, 1.462)
O10: at (0.398, -1.073, 2.466)
C11: at (2.166, 0.288, 1.649)
C12: at (3.111, 0.837, 0.624)
C13: at (2.717, 2.243, 0.189)
O14: at (1.460, 2.259, -0.464)
C15: at (-0.652, -0.105, -1.321)
C16: at (-1.922, 0.211, -1.784)
H17: at (-3.742, -1.888, 0.165)
H18: at (-1.459, -2.442, 0.992)
H19: at (1.648, -1.133, -0.567)
H20: at (0.982, -2.448, 0.401)
H21: at (0.597, -0.580, 3.266)
H22: at (2.248, 0.712, 2.647)
H23: at (3.152, 0.201, -0.259)
H24: at (4.119, 0.873, 1.043)
H25: at (2.712, 2.915, 1.053)
H26: at (3.435, 2.630, -0.533)
H27: at (0.816, 1.884, 0.145)
H28: at (0.208, 0.408, -1.732)
H29: at (-2.077, 0.948, -2.556)

Bonds of each atom but hydrogen, with their lengths:
O1: N2 1.223
N2: O1 1.223, O3 1.222, C4 1.467
O3: N2 1.222
C4: N2 1.467, C5 1.387, C16 1.385
C5: C4 1.387, C6 1.386, H17 1.077
C6: C5 1.386, C7 1.397, H18 1.080
C7: C6 1.397, C8 1.510, C15 1.396
C8: C7 1.510, C9 1.500, H19 1.086, H20 1.092
C9: C8 1.500, O10 1.369, C11 1.338
O10: C9 1.369, H21 0.961
C11: C9 1.338, C12 1.498, H22 1.087
C12: C11 1.498, C13 1.524, H23 1.089, H24 1.092
C13: C12 1.524, O14 1.417, H25 1.095, H26 1.089
O14: C13 1.417, H27 0.962
C15: C7 1.396, C16 1.388, H28 1.082
C16: C4 1.385, C15 1.388, H29 1.079

Angles: O1–N2–O3 125°, O1–N2–C4 118°, O3–N2–C4 118°, N2–C4–C5 119°, N2–C4–C16 119°, C5–C4–C16 122°, C4–C5–C6 118°, C5–C6–C7 121°, C6–C7–C8 121°, C6–C7–C15 119°, C8–C7–C15 120°, C7–C8–C9 112°, C8–C9–O10 110°, C8–C9–C11 127°, O10–C9–C11 123°, C9–C11–C12 127°, C11–C12–C13 112°, C12–C13–O14 112°, C7–C15–C16 121°, C4–C16–C15 118°

C9=C11 E: O10 and C12 on opposite sides

# OB(O)[C@@H]1C=C(CCl)C1

O1: at (1.845, -0.830, 1.189)
B2: at (0.816, -0.202, 1.831)
O3: at (0.977, 0.123, 3.141)
C4: at (-0.518, 0.187, 1.086)
C5: at (-0.963, -0.796, 0.021)
C6: at (-0.661, 0.011, -1.009)
C7: at (-0.671, -0.157, -2.476)
Cl8: at (1.018, -0.149, -3.105)
C9: at (-0.249, 1.166, -0.126)
H10: at (1.644, -1.025, 0.269)
H11: at (1.840, -0.140, 3.467)
H12: at (-1.291, 0.530, 1.773)
H13: at (-1.348, -1.805, 0.079)
H14: at (-1.179, 0.658, -2.984)
H15: at (-1.110, -1.106, -2.768)
H16: at (-0.927, 2.018, -0.149)
H17: at (0.776, 1.519, -0.240)

Bonds of each atom but hydrogen, with their lengths:
O1: B2 1.366, H10 0.962
B2: O1 1.366, O3 1.359, C4 1.577
O3: B2 1.359, H11 0.959
C4: B2 1.577, C5 1.516, C9 1.581, H12 1.090
C5: C4 1.516, C6 1.343, H13 1.082
C6: C5 1.343, C7 1.477, C9 1.511
C7: C6 1.477, Cl8 1.802, H14 1.086, H15 1.086
Cl8: C7 1.802
C9: C4 1.581, C6 1.511, H16 1.089, H17 1.090

Angles: O1–B2–O3 118°, O1–B2–C4 122°, O3–B2–C4 120°, B2–C4–C5 115°, B2–C4–C9 112°, C5–C4–C9 85°, C4–C5–C6 95°, C5–C6–C7 134°, C5–C6–C9 94°, C7–C6–C9 132°, C6–C7–Cl8 110°, C4–C9–C6 86°